Calculated positions (pm), a relaxed molecule. Atoms in the order of the SMILES, hydrogens last

atom  x (pm)  y (pm)  z (pm)
C1    -165.3  141.3   171.8
C2    -91.6   251.4   186.6
O3    29.6    280.0   132.5
C4    88.5    180.3   48.7
C5    235.7   215.8   40.4
C6    22.6    184.1   -86.1
C7    -26.4   81.1    -156.3
C8    -26.2   -60.5   -116.6
C9    84.3    -122.0  -56.8
C10   79.4    -255.0  -17.9
C11   -36.8   -329.3  -39.0
C12   -42.5   -466.6  1.8
N13   -47.2   -577.5  34.9
C14   -147.1  -270.1  -100.9
C15   -140.8  -137.4  -139.8
H16   -137.4  57.7    109.7
H17   -258.9  135.9   225.0
H18   -124.3  333.6   248.7
H19   75.6    82.9    96.2
H20   247.4   315.3   -2.3
H21   279.9   214.9   139.7
H22   288.6   144.8   -23.2
H23   12.1    283.8   -127.0
H24   -76.8   103.2   -249.6
H25   175.8   -66.1   -43.2
H26   165.2   -301.9  28.1
H27   -236.6  -328.3  -117.8
H28   -226.5  -91.4   -187.5

SMILES: C=CO[C@H](C)/C=C\c1ccc(C#N)cc1